Calculated vibrations (isolated molecules, harmonic)

**COCCC(=N)[SiH3], C4H11NOSi**

Vibrational wavenumbers, cm⁻¹: 41, 83, 124, 201, 232, 258, 277, 319, 371, 420, 540, 607, 656, 710, 854, 918, 926, 941, 963, 982, 1040, 1101, 1106, 1168, 1186, 1210, 1250, 1281, 1342, 1379, 1416, 1464, 1481, 1500, 1511, 1531, 1620, 2219, 2251, 2274, 2986, 3003, 3031, 3046, 3063, 3108, 3145, 3418
Zero-point energy: 386 kJ/mol
Entropy at 298.15 K (vibrations below 60 cm^-1 counted as 60): 390.9 J/(mol K)
Rotational constants (GHz): 3.195, 1.534, 1.110

**COCCC(=N)[Si](C)(C)C, C7H17NOSi**

Vibrational wavenumbers, cm⁻¹: 31, 51, 70, 100, 133, 141, 155, 164, 175, 199, 201, 213, 218, 243, 277, 348, 386, 456, 573, 623, 662, 680, 700, 707, 768, 777, 852, 866, 870, 872, 909, 929, 1040, 1082, 1111, 1169, 1186, 1209, 1252, 1280, 1284, 1285, 1294, 1338, 1383, 1414, 1456, 1460, 1465, 1467, 1472, 1475, 1481, 1483, 1499, 1513, 1530, 1612, 2985, 2997, 3023, 3027, 3029, 3030, 3047, 3054, 3103, 3105, 3107, 3108, 3115, 3128, 3133, 3135, 3406
Zero-point energy: 611 kJ/mol
Entropy at 298.15 K (vibrations below 60 cm^-1 counted as 60): 502.2 J/(mol K)
Rotational constants (GHz): 1.465, 0.799, 0.667

**COCCC(=N)c1cccs1, C8H11NOS**

Vibrational wavenumbers, cm⁻¹: 41, 48, 74, 116, 128, 187, 198, 231, 273, 374, 410, 468, 480, 574, 607, 689, 696, 724, 766, 820, 850, 874, 890, 921, 972, 1015, 1073, 1081, 1091, 1102, 1170, 1178, 1184, 1228, 1234, 1265, 1304, 1314, 1387, 1407, 1426, 1475, 1482, 1500, 1500, 1514, 1536, 1567, 1660, 2983, 2998, 3020, 3054, 3061, 3114, 3144, 3211, 3226, 3249, 3464
Zero-point energy: 470 kJ/mol
Entropy at 298.15 K (vibrations below 60 cm^-1 counted as 60): 445.9 J/(mol K)
Rotational constants (GHz): 1.889, 0.492, 0.417

**COc1ccc(C(=N)CC(C)=O)cc1, C11H13NO2**

Vibrational wavenumbers, cm⁻¹: 35, 53, 73, 87, 125, 147, 165, 170, 240, 277, 290, 313, 387, 423, 457, 477, 507, 515, 535, 580, 635, 670, 721, 737, 819, 825, 834, 855, 917, 927, 972, 988, 993, 1028, 1053, 1059, 1080, 1139, 1170, 1183, 1208, 1213, 1217, 1256, 1292, 1295, 1336, 1349, 1390, 1399, 1453, 1473, 1481, 1484, 1486, 1508, 1517, 1559, 1617, 1658, 1659, 1768, 3026, 3044, 3077, 3096, 3118, 3146, 3163, 3168, 3178, 3193, 3208, 3223, 3451
Zero-point energy: 581 kJ/mol
Entropy at 298.15 K (vibrations below 60 cm^-1 counted as 60): 486.9 J/(mol K)
Rotational constants (GHz): 1.501, 0.349, 0.295